# Calculated conformers of NCC/C=C\c1cccc(C(=O)O)c1 (gas phase, atoms numbered as in the SMILES, hydrogens last, ±0.4 kJ/mol)

conformer  shape                                                                                           energy above the lowest (kJ/mol)
1          H15-N1-C2-C3 174°; N1-C2-C3-C4 177°; C2-C3-C4-C5 -102°; C4-C5-C6-C7 -146°; C9-C10-C11-O12 177°  0.0
2          H15-N1-C2-C3 -62°; N1-C2-C3-C4 -65°; C2-C3-C4-C5 125°; C4-C5-C6-C7 -140°; C9-C10-C11-O12 179°   1.7
3          H15-N1-C2-C3 56°; N1-C2-C3-C4 -65°; C2-C3-C4-C5 119°; C4-C5-C6-C7 45°; C9-C10-C11-O12 1°        2.5
4          H15-N1-C2-C3 -173°; N1-C2-C3-C4 64°; C2-C3-C4-C5 111°; C4-C5-C6-C7 141°; C9-C10-C11-O12 -178°   3.9
5          H15-N1-C2-C3 -62°; N1-C2-C3-C4 -178°; C2-C3-C4-C5 108°; C4-C5-C6-C7 -38°; C9-C10-C11-O12 -178°  3.9